Vibrations, calculated (isolated molecules, harmonic)

Nc1cc2cccc(N)c2[nH]1, C8H9N3

Frequencies (harmonic, cm-1): 127, 166, 182, 208, 221, 255, 288, 337, 384, 470, 532, 547, 583, 585, 620, 653, 727, 738, 758, 782, 807, 816, 870, 888, 960, 1018, 1038, 1079, 1124, 1153, 1181, 1203, 1240, 1301, 1342, 1381, 1398, 1477, 1499, 1542, 1614, 1635, 1664, 1670, 1685, 3171, 3187, 3203, 3250, 3518, 3528, 3615, 3630, 3687
Zero-point energy: 102.3 kcal/mol
Entropy at 298.15 K (vibrations below 60 cm^-1 counted as 60): 393.4 J/(mol K)
Rotational constants (GHz): 2.123, 0.947, 0.657

Nc1cc2cccc([N+](=O)[O-])c2[nH]1, C8H7N3O2

Frequencies (harmonic, cm-1): 68, 138, 140, 182, 220, 261, 318, 336, 380, 434, 481, 495, 525, 575, 580, 638, 654, 703, 728, 746, 752, 770, 818, 830, 889, 922, 981, 1006, 1016, 1080, 1109, 1174, 1196, 1217, 1240, 1316, 1356, 1376, 1399, 1472, 1504, 1530, 1578, 1610, 1635, 1672, 1690, 3190, 3208, 3235, 3258, 3552, 3655, 3663
Zero-point energy: 93.6 kcal/mol
Entropy at 298.15 K (vibrations below 60 cm^-1 counted as 60): 414.4 J/(mol K)
Rotational constants (GHz): 1.290, 0.727, 0.465

Nc1cccc2cc(C(=O)O)[nH]c12, C9H8N2O2

Frequencies (harmonic, cm-1): 77, 90, 126, 187, 230, 256, 267, 295, 353, 440, 466, 522, 538, 564, 568, 578, 608, 640, 665, 730, 744, 756, 774, 802, 846, 878, 885, 967, 987, 1035, 1082, 1119, 1154, 1183, 1196, 1227, 1300, 1327, 1364, 1394, 1428, 1463, 1477, 1543, 1590, 1634, 1667, 1676, 1784, 3172, 3191, 3207, 3265, 3532, 3630, 3661, 3782
Zero-point energy: 101.4 kcal/mol
Entropy at 298.15 K (vibrations below 60 cm^-1 counted as 60): 422.8 J/(mol K)
Rotational constants (GHz): 1.811, 0.525, 0.407

Nc1cccc2cc(C=O)[nH]c12, C9H8N2O

Frequencies (harmonic, cm-1): 87, 134, 168, 200, 243, 276, 294, 332, 397, 475, 506, 541, 554, 578, 602, 646, 693, 731, 746, 785, 798, 831, 881, 888, 967, 1007, 1014, 1034, 1084, 1134, 1169, 1195, 1230, 1305, 1344, 1380, 1388, 1412, 1469, 1470, 1541, 1585, 1634, 1668, 1675, 1722, 2979, 3172, 3192, 3208, 3249, 3534, 3632, 3662
Zero-point energy: 97.8 kcal/mol
Entropy at 298.15 K (vibrations below 60 cm^-1 counted as 60): 402.5 J/(mol K)
Rotational constants (GHz): 1.971, 0.686, 0.510

Nc1cccc2cc(CO)[nH]c12, C9H10N2O

Frequencies (harmonic, cm-1): 58, 96, 176, 188, 222, 255, 286, 315, 356, 387, 476, 503, 518, 553, 580, 598, 623, 690, 740, 749, 767, 801, 820, 876, 884, 964, 978, 1000, 1035, 1057, 1081, 1142, 1170, 1193, 1206, 1233, 1301, 1338, 1353, 1377, 1394, 1420, 1456, 1482, 1509, 1540, 1613, 1636, 1667, 1676, 3047, 3099, 3171, 3188, 3204, 3245, 3528, 3627, 3654, 3828
Zero-point energy: 112.8 kcal/mol
Entropy at 298.15 K (vibrations below 60 cm^-1 counted as 60): 416.9 J/(mol K)
Rotational constants (GHz): 1.896, 0.654, 0.500

Nc1cccc2cc(Cl)[nH]c12, C8H7ClN2

Frequencies (harmonic, cm-1): 110, 173, 182, 229, 269, 306, 314, 390, 401, 515, 537, 544, 580, 609, 635, 724, 742, 750, 784, 816, 875, 883, 962, 966, 1036, 1079, 1119, 1159, 1194, 1215, 1294, 1327, 1361, 1388, 1444, 1475, 1530, 1573, 1636, 1667, 1677, 3173, 3191, 3207, 3269, 3525, 3624, 3667
Zero-point energy: 86.0 kcal/mol
Entropy at 298.15 K (vibrations below 60 cm^-1 counted as 60): 390.2 J/(mol K)
Rotational constants (GHz): 2.117, 0.640, 0.492